## Enthalpies of isomers (calculated, isolated molecules, 298.15 K)

### C15H13ClN4O (±1.3 kJ/mol)

isomer                                       enthalpy above the lowest of these (kJ/mol)
Cl[C@@H]1Cc2cn[nH]c2[C@H]1OCc1ncc2ccccc2n1   0.0
Cl[C@@H]1Cc2cn[nH]c2[C@@H]1OCc1ncc2ccccc2n1  7.1

### C12H18N2O2 (±3 kJ/mol)

isomer                            enthalpy above the lowest of these (kJ/mol)
CC(C)(CC(=O)O)c1nc2c([nH]1)CCCC2  0.0
CCOCc1cnnc2c1CCC[C@@H]2OC         299.1

### C5H7N3O (±0.8 kJ/mol)

isomer                   enthalpy above the lowest of these (kJ/mol)
CC/C=C/C(=O)N=[N+]=[N-]  0.0
CC/C=C\C(=O)N=[N+]=[N-]  8.6

### C8H13F3O2 (±1 kJ/mol)

isomer                                 enthalpy above the lowest of these (kJ/mol)
C[C@@H]1O[C@@](C)(C(F)(F)F)C[C@H]1CO   0.0
C[C@@H]1O[C@](C)(C(F)(F)F)C[C@H]1CO    0.8
C[C@@H]1O[C@@](C)(C(F)(F)F)C[C@@H]1CO  2.1
C[C@@H]1O[C@](C)(C(F)(F)F)C[C@@H]1CO   6.7

### C5H10OSi (±1.4 kJ/mol)

isomer                 enthalpy above the lowest of these (kJ/mol)
O=C1CCC[C@@H]1[SiH3]   0.0
C#CC[SiH2]OCC          55.8
O=C[SiH2]CC1CC1        135.5
C=CCO/C=C/[SiH3]       156.1
C=CO[C@@H]([SiH3])C=C  180.0
CC#CCOC[SiH3]          236.6

### C5H9NO2 (±0.8 kJ/mol)

isomer          enthalpy above the lowest of these (kJ/mol)
CC(=O)/C=N/CCO  0.0
CC(=O)/C=N\CCO  22.9

### C12H14O2 (±1 kJ/mol)

isomer                    enthalpy above the lowest of these (kJ/mol)
CCCC(=O)/C=C(\O)c1ccccc1  0.0
CCCC(=O)/C=C(/O)c1ccccc1  56.3

### C16H16N4OS (±4 kJ/mol)

isomer                                       enthalpy above the lowest of these (kJ/mol)
Oc1ncc(CS[C@@H]2CCc3cc4cnccc4cc3N2)[nH]1     0.0
N#Cc1ccc(NC(=O)c2cc3c(s2)N(CN)CCC3)cc1       51.8
C#C[C@@H]1COC[C@@]1(CNc1ccsc1)/N=C/c1cnccn1  397.2